Computed geometry (isolated molecules, Å, at the energy minimum)

C#Cc1cnc(-c2ccccc2)cn1, C12H8N2:

Rotational constants (GHz): 2.957, 0.329, 0.299

22
C#Cc1cnc(-c2ccccc2)cn1
H 2.808 1.826 1.033
C -0.197 -1.865 1.119
C 3.353 4.359 -1.345
H -0.776 0.724 -1.980
H -2.938 -3.851 1.277
C -0.681 -0.866 0.271
C -1.993 -0.952 -0.201
C 1.987 1.579 0.373
C 1.771 2.323 -0.790
C 0.009 0.990 -1.285
H 3.991 5.179 -1.562
H -2.397 -0.172 -0.831
N 0.775 2.016 -1.633
C -2.802 -2.023 0.161
C -1.006 -2.934 1.476
C 2.620 3.430 -1.109
H 0.814 -1.788 1.491
H -0.619 -3.705 2.128
N 1.211 0.559 0.717
H -3.818 -2.073 -0.203
C -2.309 -3.018 0.997
C 0.197 0.260 -0.104

C=Cc1cc(Cc2nccs2)on1, C9H8N2OS:

Rotational constants (GHz): 1.450, 0.384, 0.333

21
C=Cc1cc(Cc2nccs2)on1
H 1.388 2.434 3.411
N 1.710 2.333 0.873
C 0.141 0.720 0.614
C 0.725 1.710 2.956
S 0.698 -2.203 -2.429
C -0.134 1.006 3.696
H 1.331 0.569 -2.542
H -0.658 -4.243 -2.285
C 0.844 1.578 1.510
H -0.288 1.255 -2.480
N -1.456 -1.046 -1.679
C 0.394 0.560 -1.986
H -0.804 0.282 3.253
C -0.679 -3.176 -2.148
C -0.219 -0.804 -2.006
H -2.710 -2.748 -1.520
H -0.186 1.142 4.765
O 1.598 1.987 -0.471
C 0.659 1.031 -0.596
H -0.630 0.003 0.824
C -1.721 -2.390 -1.758

CN[C@@H]1NCC[C@@H]([C@@](O)(OC)[C@H]2CCO2)[C@H]1Cl, C11H21ClN2O3:

Rotational constants (GHz): 0.603, 0.339, 0.288

38
CN[C@@H]1NCC[C@@H]([C@@](O)(OC)[C@H]2CCO2)[C@H]1Cl
N -1.767 2.737 0.362
O 2.438 0.573 0.075
H 0.995 2.590 -0.200
N -2.847 0.663 0.118
C 0.076 -2.446 -0.070
H -3.841 -0.207 1.803
C 3.727 -0.013 0.040
Cl 0.412 1.374 2.313
H 1.085 -3.832 -1.513
H -0.557 -2.720 0.769
H -2.722 -1.267 0.937
C -0.574 0.633 1.005
C 1.397 -0.202 -0.461
H -0.768 -0.380 1.351
H -0.603 0.144 -1.015
C 1.278 -1.548 0.266
C 0.118 0.632 -0.354
H 3.785 -0.912 0.655
C -3.449 -0.466 0.811
H -4.263 -0.861 0.208
H 2.144 -1.248 -1.876
H -0.919 3.807 -1.196
C -1.902 1.412 0.932
O 1.594 -0.455 -1.831
H 4.025 -0.258 -0.980
O 2.199 -2.528 -0.289
H 1.232 -4.326 0.194
H -1.669 2.291 -1.666
C -1.039 2.763 -0.911
H 4.406 0.737 0.436
C 0.311 2.058 -0.860
H -2.264 1.538 1.961
H -3.566 1.322 -0.153
H -0.529 -2.076 -0.892
H -1.290 3.324 1.035
H 0.762 2.030 -1.852
C 1.125 -3.480 -0.484
H 1.461 -1.403 1.332